A relaxed molecule: calculated positions (Å); atoms in the order of the SMILES, hydrogens last

Positions:
O1 -1.851 -1.069 0.478
C2 -0.978 -0.244 0.327
C3 -1.237 1.172 0.850
O4 -0.604 2.163 0.694
N5 -2.515 1.211 1.660
O6 -2.395 0.869 2.823
O7 -3.513 1.601 1.091
C8 0.294 -0.474 -0.323
C9 1.391 0.312 -0.559
C10 2.328 -0.515 -1.233
C11 1.730 -1.732 -1.352
O12 0.499 -1.729 -0.806
H13 1.497 1.345 -0.285
H14 3.308 -0.247 -1.581
H15 2.045 -2.665 -1.785

Bonds of each atom but hydrogen, with their lengths:
O1: C2 1.211
C2: O1 1.211, C3 1.532, C8 1.447
C3: C2 1.532, O4 1.186, N5 1.514
O4: C3 1.186
N5: C3 1.514, O6 1.218, O7 1.213
O6: N5 1.218
O7: N5 1.213
C8: C2 1.447, C9 1.370, O12 1.360
C9: C8 1.370, C10 1.420, H13 1.074
C10: C9 1.420, C11 1.361, H14 1.074
C11: C10 1.361, O12 1.347, H15 1.076
O12: C8 1.360, C11 1.347

Double bonds: O1=C2, C3=O4, N5=O6
Aromatic bonds: C8:C9, C8:O12, C9:C10, C10:C11, C11:O12

SMILES: O=C(C(=O)[N+](=O)[O-])c1ccco1